**Conformers of CN(CC(F)(F)F)[C@H]1CCS[C@H](S(C)(=O)=O)C1 (calculated, isolated molecules, atoms numbered as in the SMILES, hydrogens last, ±0.4 kJ/mol)**

{"conformer": "1", "shape": "C1-N2-C3-C4 97°; N2-C3-C4-F5 -58°; C1-N2-C8-C9 76°; S11-C12-S13-C14 59°; N2 on C8 equatorial; S13 on C12 axial", "relative_energy_kj_per_mol": 0.0}
{"conformer": "2", "shape": "C1-N2-C3-C4 -93°; N2-C3-C4-F5 -62°; C1-N2-C8-C9 50°; S11-C12-S13-C14 67°; N2 on C8 axial; S13 on C12 equatorial", "relative_energy_kj_per_mol": 11.4}
{"conformer": "3", "shape": "C1-N2-C3-C4 156°; N2-C3-C4-F5 -44°; C1-N2-C8-C9 91°; S11-C12-S13-C14 60°; N2 on C8 equatorial; S13 on C12 axial", "relative_energy_kj_per_mol": 13.6}
{"conformer": "4", "shape": "C1-N2-C3-C4 93°; N2-C3-C4-F5 -179°; C1-N2-C8-C9 -68°; S11-C12-S13-C14 176°; N2 on C8 equatorial; S13 on C12 axial", "relative_energy_kj_per_mol": 15.3}
{"conformer": "5", "shape": "C1-N2-C3-C4 162°; N2-C3-C4-F5 -163°; C1-N2-C8-C9 -69°; S11-C12-S13-C14 -178°; N2 on C8 equatorial; S13 on C12 axial", "relative_energy_kj_per_mol": 19.8}